One bond to hydrogen stretched or pressed, calculated positions (Å) and forces (eV/Å, ±0.009). Atoms in the order of the SMILES, hydrogens last

molecule	bond	relaxed length (Å)	length (Å)	force on H, away from its neighbour (eV/Å)	energy above the relaxed shape (eV)
C(#Cc1ccncc1)CCc1ccccc1	C4–H17	1.079	0.993	3.905	0.154

# C(#Cc1ccncc1)CCc1ccccc1

29
positions, forces
C 1.150 1.376 0.335 0.007 0.009 0.004
C 1.566 0.609 -0.501 0.001 -0.007 -0.009
C 2.005 -0.337 -1.477 -0.020 -0.069 -0.015
C 3.020 -0.037 -2.387 -1.688 -3.350 -0.085
C 3.388 -0.999 -3.318 -0.039 -0.055 0.026
N 2.830 -2.209 -3.403 0.022 -0.018 -0.036
C 1.861 -2.487 -2.527 0.006 0.036 0.008
C 1.416 -1.600 -1.556 -0.041 -0.004 0.031
C 0.554 2.265 1.327 -0.005 0.004 -0.009
C -0.973 2.365 1.158 0.003 0.004 0.023
C -1.654 1.035 1.321 -0.008 -0.004 -0.025
C -2.000 0.568 2.588 -0.004 -0.022 0.042
C -2.586 -0.683 2.751 0.012 0.033 -0.028
C -2.835 -1.484 1.643 -0.007 -0.027 -0.014
C -2.496 -1.028 0.373 0.008 0.032 0.022
C -1.910 0.223 0.215 -0.004 -0.003 0.012
H 3.468 0.849 -2.370 1.764 3.483 0.068
H 4.172 -0.787 -4.034 -0.010 0.003 0.012
H 1.417 -3.470 -2.606 -0.007 -0.024 0.001
H 0.625 -1.877 -0.873 0.010 -0.001 -0.009
H 0.998 3.258 1.246 0.000 0.001 -0.004
H 0.783 1.888 2.325 0.000 -0.005 0.014
H -1.351 3.070 1.900 0.003 -0.010 -0.013
H -1.192 2.776 0.172 0.000 0.006 -0.007
H -1.813 1.190 3.455 -0.002 -0.003 -0.015
H -2.853 -1.028 3.740 0.000 -0.003 0.015
H -3.294 -2.455 1.766 0.004 0.005 0.002
H -2.692 -1.643 -0.494 -0.004 -0.009 -0.008
H -1.644 0.574 -0.773 -0.001 0.000 -0.005